Conformers, computed (gas phase, atoms numbered as in the SMILES, hydrogens last, from a machine-learned potential, ±0.1 kcal/mol)

**C=C[C@@H](C[C@H](C=C)[C@H]1CO1)C(=O)O**

conformer	shape	ΔE (kcal/mol)
1	C1-C2-C3-C4 123°; C2-C3-C4-C5 -179°; C3-C4-C5-C6 179°; C4-C5-C6-C7 118°; C4-C5-C8-C9 -148°	0.00
2	C1-C2-C3-C4 122°; C2-C3-C4-C5 -66°; C3-C4-C5-C6 -66°; C4-C5-C6-C7 120°; C4-C5-C8-C9 -140°	0.23
3	C1-C2-C3-C4 100°; C2-C3-C4-C5 51°; C3-C4-C5-C6 -178°; C4-C5-C6-C7 117°; C4-C5-C8-C9 -149°	0.92
4	C1-C2-C3-C4 123°; C2-C3-C4-C5 -172°; C3-C4-C5-C6 -72°; C4-C5-C6-C7 119°; C4-C5-C8-C9 -140°	1.31
5	C1-C2-C3-C4 121°; C2-C3-C4-C5 -177°; C3-C4-C5-C6 47°; C4-C5-C6-C7 109°; C4-C5-C8-C9 -132°	2.04

**C=C[C@H](C[C@H](C=C)C(=O)O)[C@@H]1CO1**

conformer	shape	ΔE (kcal/mol)
1	C1-C2-C3-C4 -118°; C2-C3-C4-C5 175°; C3-C4-C5-C6 -69°; C4-C5-C6-C7 107°; C4-C5-C8-O9 92°	0.00
2	C1-C2-C3-C4 6°; C2-C3-C4-C5 173°; C3-C4-C5-C6 -68°; C4-C5-C6-C7 108°; C4-C5-C8-O9 91°	0.15
3	C1-C2-C3-C4 -119°; C2-C3-C4-C5 174°; C3-C4-C5-C6 -68°; C4-C5-C6-C7 114°; C4-C5-C8-O9 -110°	0.50
4	C1-C2-C3-C4 -115°; C2-C3-C4-C5 63°; C3-C4-C5-C6 -177°; C4-C5-C6-C7 -5°; C4-C5-C8-O9 -136°	1.32
5	C1-C2-C3-C4 16°; C2-C3-C4-C5 67°; C3-C4-C5-C6 -177°; C4-C5-C6-C7 119°; C4-C5-C8-O9 52°	1.39

**C=C[C@H](C[C@H](C=C)C(=O)O)[C@H]1CO1**

conformer	shape	ΔE (kcal/mol)
1	C1-C2-C3-C4 -116°; C2-C3-C4-C5 66°; C3-C4-C5-C6 -177°; C4-C5-C6-C7 122°; C4-C5-C8-O9 38°	0.00
2	C1-C2-C3-C4 -119°; C2-C3-C4-C5 64°; C3-C4-C5-C6 -173°; C4-C5-C6-C7 -7°; C4-C5-C8-O9 18°	0.26
3	C1-C2-C3-C4 129°; C2-C3-C4-C5 172°; C3-C4-C5-C6 -165°; C4-C5-C6-C7 122°; C4-C5-C8-O9 40°	0.76
4	C1-C2-C3-C4 0°; C2-C3-C4-C5 174°; C3-C4-C5-C6 -66°; C4-C5-C6-C7 123°; C4-C5-C8-O9 83°	0.82
5	C1-C2-C3-C4 -115°; C2-C3-C4-C5 67°; C3-C4-C5-C6 56°; C4-C5-C6-C7 98°; C4-C5-C8-O9 134°	1.70

**C=C[C@@H](C[C@H](C=C)[C@@H]1CO1)C(N)=O**

conformer	shape	ΔE (kcal/mol)
1	C1-C2-C3-C4 123°; C2-C3-C4-C5 -63°; C3-C4-C5-C6 -62°; C4-C5-C6-C7 119°; C4-C5-C8-C9 150°	0.00
2	C1-C2-C3-C4 119°; C2-C3-C4-C5 -158°; C3-C4-C5-C6 72°; C4-C5-C6-C7 113°; C4-C5-C8-C9 156°	0.68
3	C1-C2-C3-C4 117°; C2-C3-C4-C5 177°; C3-C4-C5-C6 172°; C4-C5-C6-C7 111°; C4-C5-C8-C9 136°	0.70
4	C1-C2-C3-C4 119°; C2-C3-C4-C5 -178°; C3-C4-C5-C6 180°; C4-C5-C6-C7 2°; C4-C5-C8-C9 -99°	0.71
5	C1-C2-C3-C4 119°; C2-C3-C4-C5 -177°; C3-C4-C5-C6 176°; C4-C5-C6-C7 116°; C4-C5-C8-C9 -97°	0.96

**C=C[C@@H](C[C@H](C=C)[C@H]1CO1)C(N)=O**

conformer	shape	ΔE (kcal/mol)
1	C1-C2-C3-C4 113°; C2-C3-C4-C5 -177°; C3-C4-C5-C6 -177°; C4-C5-C6-C7 117°; C4-C5-C8-C9 -151°; hydrogen bond N12-H···O10 2.11 Å	0.00
2	C1-C2-C3-C4 112°; C2-C3-C4-C5 -176°; C3-C4-C5-C6 -174°; C4-C5-C6-C7 -126°; C4-C5-C8-C9 -152°; hydrogen bond N12-H···O10 2.13 Å	0.14
3	C1-C2-C3-C4 112°; C2-C3-C4-C5 -177°; C3-C4-C5-C6 -176°; C4-C5-C6-C7 -5°; C4-C5-C8-C9 -151°; hydrogen bond N12-H···O10 2.13 Å	0.26
4	C1-C2-C3-C4 -1°; C2-C3-C4-C5 -176°; C3-C4-C5-C6 -176°; C4-C5-C6-C7 118°; C4-C5-C8-C9 -151°; hydrogen bond N12-H···O10 2.11 Å	1.75
5	C1-C2-C3-C4 -2°; C2-C3-C4-C5 -175°; C3-C4-C5-C6 -176°; C4-C5-C6-C7 -5°; C4-C5-C8-C9 -151°; hydrogen bond N12-H···O10 2.13 Å	1.99

**C=C[C@H](C[C@H](C=C)C(N)=O)[C@@H]1CO1**

conformer	shape	ΔE (kcal/mol)
1	C1-C2-C3-C4 -120°; C2-C3-C4-C5 174°; C3-C4-C5-C6 -68°; C4-C5-C6-C7 118°; C4-C5-C8-N9 162°	0.00
2	C1-C2-C3-C4 7°; C2-C3-C4-C5 174°; C3-C4-C5-C6 -68°; C4-C5-C6-C7 117°; C4-C5-C8-N9 164°	0.07
3	C1-C2-C3-C4 -116°; C2-C3-C4-C5 56°; C3-C4-C5-C6 -178°; C4-C5-C6-C7 118°; C4-C5-C8-N9 -144°	0.88
4	C1-C2-C3-C4 -118°; C2-C3-C4-C5 56°; C3-C4-C5-C6 -174°; C4-C5-C6-C7 -111°; C4-C5-C8-N9 -146°	1.44
5	C1-C2-C3-C4 -120°; C2-C3-C4-C5 58°; C3-C4-C5-C6 -177°; C4-C5-C6-C7 -6°; C4-C5-C8-N9 -146°	2.32